## Bond strengths, computed (isolated molecules, 298.15 K, machine-learned potential, ±2 kJ/mol)

### C=Cc1cc(C)c(C2CC2)o1

bond: radicals formed | bond dissociation enthalpy (kJ/mol)
C-H: [CH2]c1cc(C=C)oc1C1CC1 + [H] | 376
C-H: C=Cc1cc(C)c([C]2CC2)o1 + [H] | 385
C-H: C=[C]c1cc(C)c(C2CC2)o1 + [H] | 436
C-H: C=Cc1cc(C)c(C2[CH]C2)o1 + [H] | 457
C-C: C=Cc1c[c]c(C2CC2)o1 + [CH3] | 460
C-H: [CH]=Cc1cc(C)c(C2CC2)o1 + [H] | 472
C-H: C=Cc1[c]c(C)c(C2CC2)o1 + [H] | 499
C-C: C=Cc1cc(C)[c]o1 + [CH]1CC1 | 506
C-C: [CH]=C + Cc1c[c]oc1C1CC1 | 526

### CCOC(OC(F)(F)F)(B(O)O)C(=O)c1sncc1C(N)=O

C-C: CCO[C](OC(F)(F)F)B(O)O + NC(=O)c1cnsc1[C]=O | 297
C-O: CC[O] + NC(=O)c1cnsc1C(=O)[C](OC(F)(F)F)B(O)O | 330
C-O: CCO[C](B(O)O)C(=O)c1sncc1C(N)=O + [O]C(F)(F)F | 330
C-O: [CH2]C + NC(=O)c1cnsc1C(=O)C([O])(OC(F)(F)F)B(O)O | 333
C-B: CCO[C](OC(F)(F)F)C(=O)c1sncc1C(N)=O + O[B]O | 368
C-C: [CH3] + [CH2]OC(OC(F)(F)F)(B(O)O)C(=O)c1sncc1C(N)=O | 376
C-O: CCOC([O])(B(O)O)C(=O)c1sncc1C(N)=O + F[C](F)F | 381
C-H: C[CH]OC(OC(F)(F)F)(B(O)O)C(=O)c1sncc1C(N)=O + [H] | 407
C-C: CCOC([C]=O)(OC(F)(F)F)B(O)O + NC(=O)c1[c]snc1 | 420
C-H: [CH2]COC(OC(F)(F)F)(B(O)O)C(=O)c1sncc1C(N)=O + [H] | 429
C-N: CCOC(OC(F)(F)F)(B(O)O)C(=O)c1sncc1[C]=O + [NH2] | 430
C-C: CCOC(OC(F)(F)F)(B(O)O)C(=O)c1[c]cns1 + N[C]=O | 434
C-H: CCOC(OC(F)(F)F)(B(O)O)C(=O)c1sn[c]c1C(N)=O + [H] | 459
N-H: CCOC(OC(F)(F)F)(B(O)O)C(=O)c1sncc1C([NH])=O + [H] | 472
O-H: CCOC(OC(F)(F)F)(B([O])O)C(=O)c1sncc1C(N)=O + [H] | 494
C-F: CCOC(O[C](F)F)(B(O)O)C(=O)c1sncc1C(N)=O + [F] | 528
B-O: CCOC([B]O)(OC(F)(F)F)C(=O)c1sncc1C(N)=O + [OH] | 632

### N#CC=CC=C=O

C-H: N#CC=C[C]=C=O + [H] | 417
C-H: N#C[C]=CC=C=O + [H] | 457
C-H: N#CC=[C]C=C=O + [H] | 458
C-C: [CH]=CC#N + [CH]=C=O | 470
C-C: [C]#N + [CH]=CC=C=O | 567

### O=P(O)(O)CC1CCC1

C-C: [CH2]P(=O)(O)O + [CH]1CCC1 | 382
C-P: O=[P](O)O + [CH2]C1CCC1 | 384
C-H: O=P(O)(O)C[C]1CCC1 + [H] | 408
C-H: O=P(O)(O)[CH]C1CCC1 + [H] | 414
C-H: O=P(O)(O)CC1C[CH]C1 + [H] | 419
C-H: O=P(O)(O)CC1[CH]CC1 + [H] | 421
O-H: [O]P(=O)(O)CC1CCC1 + [H] | 479
O-P: O=[P](O)CC1CCC1 + [OH] | 507